Calculated reaction energies (isolated molecules, 298.15 K, ±0.7 kcal/mol):

reaction: type; reaction enthalpy (kcal/mol); Gibbs energy of reaction (kcal/mol)
C#Cc1cnc(C(C)(C)C)nc1 + C (methane) = C#Cc1cnc(C(C)C)nc1 + CC (ethane): exchange of groups with methane; 4.2; 2.8
C#Cc1cnc(C(C)(C)C)nc1 + ClCl (chlorine) = C#Cc1cnc(C(C)(C)CCl)nc1 + Cl (hydrogen chloride): chlorination of a saturated carbon; -29.3; -28.5